Calculated geometry and vibrations (isolated molecules, Å, at the energy minimum):

C1CC[C@H]2[C@H](C1)CC[C@H]1CC[C@H]12, C12H20

32
C1CC[C@H]2[C@H](C1)CC[C@H]1CC[C@H]12 C12H20
H 0.5486 0.0729 2.6647
C 2.5947 0.8112 0.9698
H -1.6022 -2.3294 -1.8249
H -0.2009 -0.0897 -3.4060
H 2.0458 2.0458 2.6598
H -2.9273 -1.8919 0.2261
C 0.0548 -0.9442 -1.3882
H -0.3957 1.5473 2.5426
C 0.3221 0.9204 2.0079
C -1.8983 -0.1635 -1.9962
C 1.9707 0.2929 -0.3202
H -0.5879 1.2461 0.1125
H 1.7698 1.1428 -0.9800
H -0.0943 1.1719 -2.1771
H 0.9029 -1.3517 0.5252
C -0.3253 0.3812 0.7339
H -2.3368 0.5824 -1.3344
H -1.5706 -0.7197 2.1142
C -1.4167 -1.4273 -1.2414
H -2.4649 0.2857 1.0073
H 2.6705 -0.3568 -0.8517
H 2.8790 -0.0352 1.6025
C -1.8683 -1.6274 0.1918
H 1.3754 2.5738 1.1251
H 3.5091 1.3646 0.7503
C 0.6657 -0.4616 -0.0745
C 1.6060 1.6893 1.7270
C -1.6153 -0.3961 1.0716
C -0.4322 0.1546 -2.3708
H -2.5830 -0.3323 -2.8250
H 0.7297 -1.6722 -1.8418
H -1.3252 -2.4838 0.6002

Vibrational wavenumbers, cm⁻¹: 87, 116, 161, 196, 252, 282, 329, 335, 368, 418, 432, 454, 518, 559, 634, 688, 755, 766, 802, 837, 860, 866, 885, 902, 927, 940, 963, 972, 1001, 1017, 1034, 1048, 1073, 1078, 1095, 1118, 1135, 1150, 1156, 1164, 1197, 1216, 1242, 1247, 1252, 1269, 1272, 1286, 1292, 1308, 1323, 1336, 1340, 1347, 1357, 1372, 1382, 1386, 1387, 1389, 1399, 1410, 1481, 1487, 1489, 1490, 1494, 1504, 1505, 1509, 2970, 2994, 3006, 3015, 3016, 3019, 3020, 3032, 3045, 3056, 3058, 3058, 3062, 3064, 3068, 3072, 3076, 3078, 3105, 3123
Zero-point energy: 8.138 eV
Entropy at 298.15 K (vibrations below 60 cm^-1 counted as 60): 409.4 J/(mol K)
Rotational constants (GHz): 1.636, 0.767, 0.623

C[C@]12CCC[C@H]1C[C@H](NC(=O)[C@@H]1CCCNC[C@@H]1C(F)F)O2, C16H26F2N2O2

48
C[C@]12CCC[C@H]1C[C@H](NC(=O)[C@@H]1CCCNC[C@@H]1C(F)F)O2 C16H26F2N2O2
H 0.5780 -2.8589 3.2473
O 2.3875 0.8597 0.3593
C 0.4620 -1.2801 -1.7500
C -0.9655 -1.4456 2.6732
H 0.6846 -1.4824 -0.7027
H 0.1321 2.8958 -1.6591
H -0.6867 0.8928 -0.2192
H -2.5901 -1.6858 1.2810
O -0.0704 -0.9307 1.6649
H 2.4149 -0.6630 -2.0873
F 0.5172 -2.4657 -2.4205
H 0.8779 -1.4067 5.4975
H 2.2025 0.3269 -4.2815
H -2.6903 -2.7344 2.7072
N 0.1199 1.0027 0.3750
H -1.2304 1.9099 2.8288
H 0.6046 1.7463 -5.7418
H -1.5325 -3.0907 1.4160
C 1.4288 -0.2858 -2.3767
C -1.2986 0.9174 2.3879
C -2.0113 -2.2905 1.9792
C -1.5117 -0.1941 3.4058
H -2.5669 -0.3119 3.6464
H 0.8775 0.8087 2.2543
H 2.2650 1.6234 -1.9914
C 0.4896 2.4982 -3.7363
H 1.5586 -1.3049 -4.2457
C -0.0113 0.4961 1.7057
H 0.0154 3.4653 -3.9070
H 1.3171 -0.6320 3.9806
H -0.7684 1.5172 -2.2854
C 1.3739 -0.2878 -3.9056
C 0.0172 1.5441 -4.8346
H -0.3094 0.9573 4.8448
C 1.3406 0.9934 -0.2468
C 0.1971 2.0229 -2.3111
C 0.4887 -1.0704 4.5382
N 0.0864 0.1541 -4.4168
C 1.3186 1.1281 -1.7631
F -0.8383 -0.8646 -1.8034
H -0.8113 -2.7857 4.3435
H -2.1060 0.9207 1.6515
C -0.1412 -2.1902 3.7171
H 1.5638 2.6711 -3.8304
H -0.2260 -0.4500 -5.1604
H -1.0268 1.7534 -5.0724
C -0.6602 -0.0631 4.6889
H -1.2663 -0.3307 5.5550

Vibrational wavenumbers, cm⁻¹: 22, 26, 40, 66, 71, 82, 92, 122, 128, 129, 201, 213, 219, 233, 242, 264, 277, 283, 311, 334, 342, 364, 388, 409, 432, 454, 482, 530, 536, 558, 581, 593, 606, 616, 652, 680, 723, 757, 774, 795, 822, 846, 851, 864, 887, 899, 912, 915, 926, 933, 940, 964, 979, 1009, 1016, 1019, 1022, 1032, 1058, 1070, 1075, 1104, 1110, 1117, 1124, 1155, 1159, 1174, 1192, 1195, 1203, 1224, 1229, 1236, 1243, 1250, 1275, 1286, 1294, 1300, 1302, 1305, 1316, 1330, 1333, 1346, 1351, 1353, 1370, 1373, 1379, 1388, 1400, 1408, 1411, 1416, 1422, 1424, 1457, 1480, 1487, 1489, 1490, 1492, 1499, 1500, 1505, 1508, 1515, 1522, 1551, 1752, 2951, 2978, 3032, 3034, 3036, 3038, 3039, 3044, 3047, 3052, 3058, 3058, 3082, 3084, 3086, 3094, 3100, 3103, 3104, 3108, 3113, 3116, 3117, 3120, 3576, 3602
Zero-point energy: 11.418 eV
Entropy at 298.15 K (vibrations below 60 cm^-1 counted as 60): 620.9 J/(mol K)
Rotational constants (GHz): 0.599, 0.160, 0.147